A distorted molecule: calculated forces (eV/Å, ±0.009) and positions (Å); atoms in the order of the SMILES, hydrogens last

C=C/C=C/C(=O)[N+](=O)[O-]

Energy above the relaxed shape: 1.036 eV

C1: force (-0.043, 0.066, 0.041); at (-1.334, 2.722, 0.477)
C2: force (0.033, 0.171, -0.331); at (-0.905, 1.497, 0.806)
C3: force (0.526, 1.402, -3.657); at (-0.234, 0.637, -0.142)
C4: force (0.046, 0.170, -0.425); at (0.211, -0.598, 0.159)
C5: force (0.038, -0.020, -0.052); at (0.873, -1.373, -0.882)
O6: force (0.014, -0.046, 0.005); at (1.103, -1.092, -2.011)
N7: force (0.008, -0.015, -0.023); at (1.342, -2.789, -0.405)
O8: force (-0.015, 0.019, 0.027); at (1.902, -3.474, -1.231)
O9: force (-0.002, 0.007, 0.003); at (1.107, -3.091, 0.757)
H10: force (0.013, -0.036, 0.007); at (-1.192, 3.112, -0.522)
H11: force (0.008, -0.020, 0.002); at (-1.834, 3.357, 1.194)
H12: force (0.023, -0.050, -0.008); at (-1.052, 1.116, 1.810)
H13: force (-0.626, -1.679, 4.367); at (-0.040, 1.127, -1.450)
H14: force (-0.023, 0.028, 0.045); at (0.097, -1.037, 1.135)